Enthalpies of isomers (calculated, isolated molecules, 298.15 K, machine-learned potential, ±0.2 kcal/mol)

**C10H11NO**

isomer	relative enthalpy (kcal/mol)
C#CC[C@H]1C=C[C@@H](C(N)=O)C=C1	0.0
C#CC[C@H]1C=C[C@H](C(N)=O)C=C1	1.1

**C9H16O2**

isomer	relative enthalpy (kcal/mol)
CC[C@@H]1CCCO[C@@H]1C(C)=O	1.3
CC[C@@H]1CCCO[C@H]1C(C)=O	0.0

**C11H15NOSi**

isomer	relative enthalpy (kcal/mol)
C=CO[C@@H](/C=C\[SiH3])c1ccc(N)cc1	0.7
C=CO[C@@H](/C=C/[SiH3])c1ccc(N)cc1	0.0

**C6H10O4S2**

isomer	relative enthalpy (kcal/mol)
CS[C@@H]1C(=O)OC[C@H]1S(C)(=O)=O	0.0
CS[C@@H]1C(=O)OC[C@@H]1S(C)(=O)=O	3.1

**C6H5BrClN5O2S**

isomer	relative enthalpy (kcal/mol)
C[C@@H](Br)N(c1nnsc1[N+](=O)[O-])[C@@H](Cl)C#N	0.0
C[C@@H](Br)N(c1nnsc1[N+](=O)[O-])[C@H](Cl)C#N	0.2

**C14H22F3N3O3**

isomer	relative enthalpy (kcal/mol)
CO[C@@H]1CN[C@@H](NC(=O)N2CC[C@H]3CC[C@@H]3C2)[C@H]1OC(F)(F)F	5.5
CO[C@@H]1CN[C@@H](NC(=O)N2CC[C@H]3CC[C@H]3C2)[C@@H]1OC(F)(F)F	0.7
CO[C@@H]1CN[C@H](NC(=O)N2CC[C@@H]3CC[C@@H]3C2)[C@@H]1OC(F)(F)F	0.0
CO[C@@H]1CN[C@@H](NC(=O)N2CC[C@@H]3CC[C@H]3C2)[C@H]1OC(F)(F)F	5.6

**C6H13ClN2OS**

isomer	relative enthalpy (kcal/mol)
NC[C@@H]1[C@@H](Cl)[C@H]1SC[C@H](N)O	0.5
NC[C@@H]1[C@@H](Cl)[C@@H]1SC[C@H](N)O	0.0
NC[C@@H]1[C@@H](Cl)[C@H]1SC[C@@H](N)O	2.1
NC[C@@H]1[C@@H](Cl)[C@@H]1SC[C@@H](N)O	0.1

**C18H26S2**

isomer	relative enthalpy (kcal/mol)
c1ccc(CS[C@@]23CCCCC[C@@H]2SCCCC3)cc1	0.0
c1ccc(CS[C@@]23CCCCC[C@H]2SCCCC3)cc1	0.8